Geometry (calculated, gas phase, Å, at the energy minimum)

27
C11H9ClN2O4
C 1.086 2.531 -1.871
H -0.607 -4.425 2.908
C -0.733 -3.572 2.257
N -0.867 3.591 -2.260
O -1.122 2.382 -1.648
H -1.784 0.668 0.241
C 0.432 3.677 -2.395
O -0.035 -2.202 4.043
C 0.059 1.759 -1.408
C -1.318 -2.597 0.130
H 0.865 4.552 -2.844
C 0.108 0.485 -0.702
C -0.612 -1.197 1.930
C -1.163 -3.711 0.948
O 1.193 -0.032 -0.501
C -0.452 -2.306 2.760
H 0.126 -1.272 4.238
H -1.653 -2.713 -0.891
C -1.046 -1.321 0.612
O 3.217 3.390 -1.727
H -1.769 -0.372 -1.162
Cl -0.256 0.366 2.597
H 3.817 3.365 -2.477
H -1.380 -4.696 0.561
C -1.210 -0.115 -0.259
H 2.667 1.553 -1.174
N 2.434 2.215 -1.906
SMILES: O=C(Cc1cccc(O)c1Cl)c1oncc1NO

29
C12H7BrN6O3
H -1.110 -0.757 -1.249
N 1.328 -3.811 -1.628
C 0.219 2.058 1.670
C 1.318 0.405 -1.601
N 2.182 3.055 0.657
C 0.338 -3.009 -1.364
C -0.717 2.046 2.723
H -2.385 1.032 3.572
O 0.899 -4.550 -2.663
H 2.233 -0.155 -1.739
Br 1.419 4.381 2.878
O 1.276 -1.890 0.472
N -0.726 -3.224 -2.218
C 0.183 1.077 0.651
C -1.662 1.056 2.770
C -0.788 0.036 0.736
H -0.672 2.812 3.480
N 2.130 2.133 -0.341
C -0.886 -1.100 -0.240
C 1.181 1.227 -0.367
C 0.342 -1.976 -0.284
C -1.679 0.054 1.787
H -1.062 1.146 -3.211
N -0.404 -4.146 -3.000
N 0.524 0.389 -2.599
H -1.722 -1.747 0.039
H -2.415 -0.737 1.858
O -0.613 1.172 -2.362
C 1.267 3.021 1.574
SMILES: O=C(Cc1cccc2c(Br)nnc(/C=N\O)c12)c1nnon1

46
C19H24O3
H -3.191 1.033 -0.324
C -1.106 -0.602 0.088
C 2.664 0.641 0.864
H 0.921 -1.046 1.815
H -2.223 -3.139 0.666
H -3.231 1.023 -2.075
H 2.151 3.390 1.740
H 4.254 -0.279 -2.512
C 2.891 2.652 2.053
C -2.890 -1.595 -1.473
C -3.746 -1.943 -0.262
H -2.323 -2.480 -1.760
O 0.027 -2.465 -0.923
H -1.864 2.921 -0.726
C -2.848 -2.278 0.920
H -4.397 -1.105 0.004
C -0.231 1.517 -0.550
H 0.421 0.995 -1.257
H 4.947 1.830 -1.372
H -2.611 -0.230 1.531
C 2.276 -0.534 0.241
O -0.572 0.652 0.527
C -1.906 -0.447 -1.225
H -1.335 -1.273 2.117
H 0.350 2.327 -0.113
C -1.498 2.028 -1.232
H -1.256 2.311 -2.258
H -1.190 -0.465 -2.051
H 1.181 1.308 2.301
C 0.052 -1.593 -0.081
C 3.814 -0.011 -1.561
C 2.261 1.257 2.177
C 2.863 -0.850 -0.990
C 1.240 -1.446 0.855
C -2.569 0.929 -1.214
H -3.437 -2.555 1.795
H 1.656 -2.443 0.996
C -1.978 -1.077 1.257
H 2.565 -1.757 -1.500
H 3.380 2.997 2.959
H 2.681 0.698 3.016
H -3.521 -1.324 -2.323
C 4.211 1.171 -0.935
H -4.396 -2.784 -0.503
C 3.616 1.467 0.277
O 3.898 2.573 1.020
SMILES: O=C(Cc1cccc2c1CCO2)[C@]12CCCC[C@H]1CCCO2

46
C19H24O3
H -1.818 -4.035 -0.657
C -0.805 0.778 2.853
H -0.776 2.708 -1.009
O -0.431 -2.748 0.022
O -0.705 0.272 -1.464
H 1.013 -2.602 -3.550
C 2.161 -0.121 0.609
C -0.366 3.141 3.180
H 2.791 -0.997 -2.686
H -0.050 3.971 3.794
H -0.065 1.631 4.671
O -0.870 4.557 1.282
C -0.505 -3.504 -2.298
H -0.271 -1.499 -3.074
H 3.642 0.493 -0.839
C -0.802 3.338 1.883
C 1.238 -1.304 0.886
C 3.016 -0.375 -0.630
C -1.285 -3.167 -1.041
H 0.132 -4.367 -2.093
C -0.667 -0.424 -0.473
H -1.204 -3.789 -3.087
H 2.793 0.057 1.479
H -0.826 -0.225 3.259
H 3.690 -1.212 -0.426
H -2.690 4.661 0.325
H 1.825 -2.210 1.056
H -2.024 -2.385 -1.258
C 2.155 -0.709 -1.846
C -1.564 2.897 -0.281
C -1.662 4.380 0.087
H 1.586 0.167 -2.157
H 0.639 -1.137 1.779
C -0.380 1.831 3.656
H 1.813 -2.719 -1.236
H -1.268 5.051 -0.669
C 0.332 -1.587 -0.306
H 1.565 0.787 0.468
C -1.645 -0.180 0.673
H -2.611 0.034 0.210
C -1.213 2.296 1.056
C 0.357 -2.319 -2.725
H -2.491 2.511 -0.702
C -1.216 0.989 1.531
C 1.200 -1.861 -1.541
H -1.737 -1.074 1.284
SMILES: O=C(Cc1cccc2c1CCO2)[C@]12CCCC[C@@H]1CCCO2